Relaxed molecules: computed positions (Å); atoms in the order of the SMILES, hydrogens last

CC(=O)NC(=O)CCC(=O)c1cccs1

26
CC(=O)NC(=O)CCC(=O)c1cccs1
C 2.865 0.627 3.052
C 2.522 1.943 2.428
O 3.212 2.932 2.523
N 1.336 2.042 1.689
C 0.386 1.081 1.412
O 0.449 -0.065 1.800
C -0.795 1.598 0.615
C -1.433 0.479 -0.182
C -0.493 -0.017 -1.262
O 0.574 0.532 -1.471
C -0.920 -1.174 -2.054
C -2.072 -1.919 -1.948
C -2.128 -2.970 -2.893
C -1.016 -2.995 -3.694
S 0.094 -1.760 -3.311
H 2.072 0.303 3.720
H 2.958 -0.139 2.286
H 3.799 0.753 3.589
H 1.212 2.954 1.278
H -0.481 2.409 -0.041
H -1.514 2.003 1.331
H -2.357 0.816 -0.655
H -1.684 -0.354 0.473
H -2.841 -1.722 -1.216
H -2.941 -3.673 -2.975
H -0.799 -3.686 -4.491

C=CCCC#CC(C)=O

19
C=CCCC#CC(C)=O
C 3.504 0.140 -0.911
C 2.176 0.236 -0.911
C 1.431 1.494 -0.595
C 0.505 1.341 0.622
C -0.536 0.340 0.411
C -1.378 -0.498 0.184
C -2.409 -1.496 -0.053
C -3.484 -1.584 0.994
O -2.386 -2.204 -1.037
H 4.129 0.995 -0.682
H 4.001 -0.790 -1.145
H 1.575 -0.635 -1.146
H 0.824 1.790 -1.453
H 2.138 2.300 -0.396
H 0.031 2.297 0.848
H 1.093 1.058 1.497
H -3.035 -1.827 1.957
H -3.972 -0.615 1.100
H -4.207 -2.343 0.714

N#CCC1=C[C@H](OC(F)(F)F)C1

18
N#CCC1=C[C@H](OC(F)(F)F)C1
N -4.137 -0.798 1.251
C -3.435 -0.552 0.366
C -2.513 -0.243 -0.726
C -1.098 -0.216 -0.257
C -0.503 -0.410 0.927
C 0.876 -0.296 0.345
O 1.628 0.781 0.921
C 2.910 0.842 0.540
F 3.614 -0.226 0.935
F 3.046 0.913 -0.791
F 3.455 1.918 1.074
C 0.192 0.015 -1.019
H -2.786 0.722 -1.156
H -2.636 -0.986 -1.515
H -0.858 -0.621 1.924
H 1.474 -1.205 0.361
H 0.414 -0.676 -1.832
H 0.359 1.039 -1.345